Conformers of C[C@@H](c1[nH]ccc1COc1cscc1C(=O)O)C1(C#N)CCC1, computed (gas phase, atoms numbered as in the SMILES, hydrogens last, ±0.4 kJ/mol)

conformer: shape, relative energy (kJ/mol)
- 1: C1-C2-C3-N4 39°; C6-C7-C8-O9 -103°; C7-C8-O9-C10 -176°; C8-O9-C10-C11 -6°; C13-C14-C15-O16 0°, 0.0
- 2: C1-C2-C3-N4 41°; C6-C7-C8-O9 -150°; C7-C8-O9-C10 67°; C8-O9-C10-C11 13°; C13-C14-C15-O16 12°, 1.7
- 3: C1-C2-C3-N4 43°; C6-C7-C8-O9 83°; C7-C8-O9-C10 179°; C8-O9-C10-C11 3°; C13-C14-C15-O16 5°, 3.3
- 4: C1-C2-C3-N4 76°; C6-C7-C8-O9 132°; C7-C8-O9-C10 -69°; C8-O9-C10-C11 -15°; C13-C14-C15-O16 157°, 3.7
- 5: C1-C2-C3-N4 61°; C6-C7-C8-O9 -5°; C7-C8-O9-C10 -179°; C8-O9-C10-C11 1°; C13-C14-C15-O16 -176°, 4.7